Bond strengths, computed (isolated molecules, 298.15 K, some bonds left out, from a machine-learned potential, ±0.02 eV):

**C=Cc1ccc2cc(C(N)=O)oc2c1**

bond	radicals formed	bond dissociation enthalpy (eV)
C-C	[CH]=C (vinyl radical) + NC(=O)c1cc2cc[c]cc2o1	5.047
C-C	C=Cc1ccc2c[c]oc2c1 + N[C]=O	4.755
C-N	C=Cc1ccc2cc([C]=O)oc2c1 + [NH2] (amino radical)	4.388
C-H	[CH]=Cc1ccc2cc(C(N)=O)oc2c1 + [H] (hydrogen atom)	4.811
C-H	C=[C]c1ccc2cc(C(N)=O)oc2c1 + [H] (hydrogen atom)	4.433
C-H	C=Cc1[c]cc2cc(C(N)=O)oc2c1 + [H] (hydrogen atom)	4.889
C-H	C=Cc1c[c]c2cc(C(N)=O)oc2c1 + [H] (hydrogen atom)	4.930
C-H	C=Cc1ccc2[c]c(C(N)=O)oc2c1 + [H] (hydrogen atom)	5.271
N-H	C=Cc1ccc2cc(C([NH])=O)oc2c1 + [H] (hydrogen atom)	4.921
C-H	C=Cc1[c]c2oc(C(N)=O)cc2cc1 + [H] (hydrogen atom)	4.981

**C=Cc1ccc2cc(C3CC3)oc2c1**

bond	radicals formed	bond dissociation enthalpy (eV)
C-C	[CH]=C (vinyl radical) + [c]1ccc2cc(C3CC3)oc2c1	5.041
C-C	C=Cc1ccc2c[c]oc2c1 + [CH]1CC1	5.282
C-H	[CH]=Cc1ccc2cc(C3CC3)oc2c1 + [H] (hydrogen atom)	4.809
C-H	C=[C]c1ccc2cc(C3CC3)oc2c1 + [H] (hydrogen atom)	4.455
C-H	C=Cc1[c]cc2cc(C3CC3)oc2c1 + [H] (hydrogen atom)	4.881
C-H	C=Cc1c[c]c2cc(C3CC3)oc2c1 + [H] (hydrogen atom)	4.910
C-H	C=Cc1ccc2[c]c(C3CC3)oc2c1 + [H] (hydrogen atom)	5.201
C-H	C=Cc1ccc2cc([C]3CC3)oc2c1 + [H] (hydrogen atom)	4.104
C-H	C=Cc1ccc2cc(C3[CH]C3)oc2c1 + [H] (hydrogen atom)	4.728
C-H	C=Cc1[c]c2oc(C3CC3)cc2cc1 + [H] (hydrogen atom)	4.970

**C=Cc1ccc2cc(C=C)oc2c1**

bond	radicals formed	bond dissociation enthalpy (eV)
C-C	[CH]=C (vinyl radical) + C=Cc1cc2cc[c]cc2o1	5.044
C-C	C=Cc1ccc2c[c]oc2c1 + [CH]=C (vinyl radical)	5.491
C-H	[CH]=Cc1ccc2cc(C=C)oc2c1 + [H] (hydrogen atom)	4.809
C-H	C=[C]c1ccc2cc(C=C)oc2c1 + [H] (hydrogen atom)	4.422
C-H	C=Cc1[c]cc2cc(C=C)oc2c1 + [H] (hydrogen atom)	4.883
C-H	C=Cc1c[c]c2cc(C=C)oc2c1 + [H] (hydrogen atom)	4.915
C-H	C=Cc1ccc2[c]c(C=C)oc2c1 + [H] (hydrogen atom)	5.213
C-H	[CH]=Cc1cc2ccc(C=C)cc2o1 + [H] (hydrogen atom)	4.896
C-H	C=Cc1[c]c2oc(C=C)cc2cc1 + [H] (hydrogen atom)	4.975

**C=Cc1ccc2cc(CC)oc2c1**

bond	radicals formed	bond dissociation enthalpy (eV)
C-C	[CH]=C (vinyl radical) + CCc1cc2cc[c]cc2o1	5.035
C-C	C=Cc1ccc2c[c]oc2c1 + [CH2]C (ethyl radical)	4.868
C-C	[CH2]c1cc2ccc(C=C)cc2o1 + [CH3] (methyl radical)	3.198
C-H	[CH]=Cc1ccc2cc(CC)oc2c1 + [H] (hydrogen atom)	4.852
C-H	C=[C]c1ccc2cc(CC)oc2c1 + [H] (hydrogen atom)	4.457
C-H	C=Cc1[c]cc2cc(CC)oc2c1 + [H] (hydrogen atom)	4.881
C-H	C=Cc1c[c]c2cc(CC)oc2c1 + [H] (hydrogen atom)	4.909
C-H	C=Cc1ccc2[c]c(CC)oc2c1 + [H] (hydrogen atom)	5.206
C-H	C=Cc1ccc2cc([CH]C)oc2c1 + [H] (hydrogen atom)	3.628
C-H	[CH2]Cc1cc2ccc(C=C)cc2o1 + [H] (hydrogen atom)	4.452
C-H	C=Cc1[c]c2oc(CC)cc2cc1 + [H] (hydrogen atom)	4.969

**C=Cc1ccc2cc(CN)oc2c1**

bond	radicals formed	bond dissociation enthalpy (eV)
C-C	[CH]=C (vinyl radical) + NCc1cc2cc[c]cc2o1	5.041
C-C	C=Cc1ccc2c[c]oc2c1 + [CH2]N	4.560
C-N	[CH2]c1cc2ccc(C=C)cc2o1 + [NH2] (amino radical)	3.003
C-H	[CH]=Cc1ccc2cc(CN)oc2c1 + [H] (hydrogen atom)	4.810
C-H	C=[C]c1ccc2cc(CN)oc2c1 + [H] (hydrogen atom)	4.453
C-H	C=Cc1[c]cc2cc(CN)oc2c1 + [H] (hydrogen atom)	4.883
C-H	C=Cc1c[c]c2cc(CN)oc2c1 + [H] (hydrogen atom)	4.912
C-H	C=Cc1ccc2[c]c(CN)oc2c1 + [H] (hydrogen atom)	5.206
C-H	C=Cc1ccc2cc([CH]N)oc2c1 + [H] (hydrogen atom)	3.433
N-H	C=Cc1ccc2cc(C[NH])oc2c1 + [H] (hydrogen atom)	4.379
C-H	C=Cc1[c]c2oc(CN)cc2cc1 + [H] (hydrogen atom)	4.970

**C=Cc1ccc2cc(CO)oc2c1**

bond	radicals formed	bond dissociation enthalpy (eV)
C-C	[CH]=C (vinyl radical) + OCc1cc2cc[c]cc2o1	5.042
C-C	C=Cc1ccc2c[c]oc2c1 + [CH2]O	4.683
C-O	[CH2]c1cc2ccc(C=C)cc2o1 + [OH] (hydroxyl radical)	3.312
C-H	[CH]=Cc1ccc2cc(CO)oc2c1 + [H] (hydrogen atom)	4.856
C-H	C=[C]c1ccc2cc(CO)oc2c1 + [H] (hydrogen atom)	4.453
C-H	C=Cc1[c]cc2cc(CO)oc2c1 + [H] (hydrogen atom)	4.886
C-H	C=Cc1c[c]c2cc(CO)oc2c1 + [H] (hydrogen atom)	4.917
C-H	C=Cc1ccc2[c]c(CO)oc2c1 + [H] (hydrogen atom)	5.215
C-H	C=Cc1ccc2cc([CH]O)oc2c1 + [H] (hydrogen atom)	3.438
O-H	C=Cc1ccc2cc(C[O])oc2c1 + [H] (hydrogen atom)	4.599
C-H	C=Cc1[c]c2oc(CO)cc2cc1 + [H] (hydrogen atom)	4.974

**C=Cc1ccc2cc(F)oc2c1**

bond	radicals formed	bond dissociation enthalpy (eV)
C-C	[CH]=C (vinyl radical) + Fc1cc2cc[c]cc2o1	5.048
C-F	C=Cc1ccc2c[c]oc2c1 + [F] (fluorine atom)	5.696
C-H	[CH]=Cc1ccc2cc(F)oc2c1 + [H] (hydrogen atom)	4.813
C-H	C=[C]c1ccc2cc(F)oc2c1 + [H] (hydrogen atom)	4.467
C-H	C=Cc1[c]cc2cc(F)oc2c1 + [H] (hydrogen atom)	4.885
C-H	C=Cc1c[c]c2cc(F)oc2c1 + [H] (hydrogen atom)	4.927
C-H	C=Cc1ccc2[c]c(F)oc2c1 + [H] (hydrogen atom)	5.296
C-H	C=Cc1[c]c2oc(F)cc2cc1 + [H] (hydrogen atom)	4.985

**C=Cc1ccc2cc(O)oc2c1**

bond	radicals formed	bond dissociation enthalpy (eV)
C-C	[CH]=C (vinyl radical) + Oc1cc2cc[c]cc2o1	5.052
C-O	C=Cc1ccc2c[c]oc2c1 + [OH] (hydroxyl radical)	5.187
C-H	[CH]=Cc1ccc2cc(O)oc2c1 + [H] (hydrogen atom)	4.814
C-H	C=[C]c1ccc2cc(O)oc2c1 + [H] (hydrogen atom)	4.462
C-H	C=Cc1[c]cc2cc(O)oc2c1 + [H] (hydrogen atom)	4.883
C-H	C=Cc1c[c]c2cc(O)oc2c1 + [H] (hydrogen atom)	4.923
C-H	C=Cc1ccc2[c]c(O)oc2c1 + [H] (hydrogen atom)	5.286
O-H	C=Cc1ccc2cc([O])oc2c1 + [H] (hydrogen atom)	2.893
C-H	C=Cc1[c]c2oc(O)cc2cc1 + [H] (hydrogen atom)	4.971